Molecules in contact, calculated (isolated molecules, best geometry found, against the relaxed molecules far apart, machine-learned potential, ±0.4 kJ/mol)

| pair | interaction energy (kJ/mol) |
| --- | --- |
| N=C=NCC=O with F (hydrogen fluoride) | -35 |

12
N=C=NCC=O and F, interaction energy -35 kJ/mol
N -1.2523 0.8672 -2.0916
C -0.5055 0.3793 -1.2662
N 0.4185 -0.0514 -0.5787
C 0.5606 0.2271 0.8322
C -0.7418 0.1980 1.5939
O -1.8192 0.0863 1.0690
H -2.1574 0.4462 -2.2427
H 1.0183 1.2076 0.9942
H 1.2375 -0.5082 1.2682
H -0.6412 0.3002 2.6868
F 2.2772 -1.9012 -1.1646
H 1.6053 -1.2512 -1.1004